# Bond strengths of CN(C)C(CO)OP(=O)(O)O, calculated (gas phase, 298.15 K, ±0.5 kcal/mol)

bond	radicals formed	bond dissociation enthalpy (kcal/mol)
C-N	[CH3] + C[N]C(CO)OP(=O)(O)O	80.3
C-N	C[N]C + O=P(O)(O)O[CH]CO	84.5
C-C	CN(C)[CH]OP(=O)(O)O + [CH2]O	87.0
C-H	[CH2]N(C)C(CO)OP(=O)(O)O + [H]	93.5
C-O	CN(C)[CH]CO + [O]P(=O)(O)O	93.7
C-O	[CH2]C(OP(=O)(O)O)N(C)C + [OH]	97.1
C-H	CN(C)[C](CO)OP(=O)(O)O + [H]	97.7
C-H	CN(C)C([CH]O)OP(=O)(O)O + [H]	97.7
O-H	CN(C)C(C[O])OP(=O)(O)O + [H]	105.3
O-P	CN(C)C([O])CO + O=[P](O)O	115.8
O-H	CN(C)C(CO)OP([O])(=O)O + [H]	117.0
O-P	CN(C)C(CO)O[P](=O)O + [OH]	125.6